## Bonds broken and formed (computed, gas phase, 298.15 K, bond dissociation enthalpies in kcal/mol, from a machine-learned potential, ±0.6 kcal/mol)

C#Cc1ccc2cc(Br)oc2c1 + C → C#CC + Brc1cc2ccccc2o1: ΔH 5.3 kcal/mol
  broken: C-C in C#Cc1ccc2cc(Br)oc2c1 140.0, C-H in C 104.7
  formed: C-C in C#CC 126.2, C-H in Brc1cc2ccccc2o1 113.2

C#Cc1ccc2cc(C#C)oc2c1 + [H][H] → C#C + C#Cc1ccc2ccoc2c1: ΔH -2.5 kcal/mol
  broken: C-C in C#Cc1ccc2cc(C#C)oc2c1 146.2, H-H in [H][H] 104.1
  formed: C-H in C#C 133.2, C-H in C#Cc1ccc2ccoc2c1 119.6